**Heats of reaction, calculated (gas phase, 298.15 K, from a machine-learned potential, ±0.6 kcal/mol)**

reaction: type, reaction enthalpy (kcal/mol), ΔG (kcal/mol)
C#CCC#CC[N+](=O)[O-] + C ⇌ C#C + CCC#CC[N+](=O)[O-]: exchange of groups with methane, 3.0, 2.9
C#CCC#CC[N+](=O)[O-] + ClCl ⇌ C#CC(Cl)C#CC[N+](=O)[O-] + Cl: chlorination of a saturated carbon, -22.1, -21.6
COc1ccc(CC(=O)OCOC(F)(F)F)cc1 + ClCl ⇌ COc1ccc(C(Cl)C(=O)OCOC(F)(F)F)cc1 + Cl: chlorination of a saturated carbon, -24.7, -23.7
COc1ccc(CC(=O)OCOC(F)(F)F)cc1 + ClCl ⇌ O=C(Cc1ccc(OCCl)cc1)OCOC(F)(F)F + Cl: chlorination of a saturated carbon, -29.1, -28.1
CCC(O)c1cn[nH]n1 + C ⇌ CCCO + Cc1cn[nH]n1: exchange of groups with methane, 5.4, 2.6
CCC(O)c1cn[nH]n1 + ClCl ⇌ CCC(O)(Cl)c1cn[nH]n1 + Cl: chlorination of a saturated carbon, -34.0, -33.0
C=C(C)C=CO[Si](C)(C)C + O ⇌ CC(C=CO[Si](C)(C)C)CO: addition of water to the C=C bond, -4.4, 6.8
C=C(C)C=CO[Si](C)(C)C + C=CC=C ⇌ C=C(C)C1CC=CCC1O[Si](C)(C)C: Diels-Alder reaction with 1,3-butadiene, -34.9, -19.7